## Conformers (calculated, isolated molecules, atoms numbered as in the SMILES, hydrogens last, ±0.1 kcal/mol)

### C=C[C@H](S/C=C/c1ccc(F)cc1)[C@H]1CO1

conformer,shape,ΔE (kcal/mol)
1,C1-C2-C3-S4 -115°; C2-C3-S4-C5 -62°; C3-S4-C5-C6 145°; C5-C6-C7-C8 168°; C2-C3-C14-C15 -29°,0.00
2,C1-C2-C3-S4 -116°; C2-C3-S4-C5 60°; C3-S4-C5-C6 150°; C5-C6-C7-C8 172°; C2-C3-C14-C15 -151°,0.26
3,C1-C2-C3-S4 107°; C2-C3-S4-C5 156°; C3-S4-C5-C6 -144°; C5-C6-C7-C8 14°; C2-C3-C14-C15 94°,0.51
4,C1-C2-C3-S4 -115°; C2-C3-S4-C5 -77°; C3-S4-C5-C6 -161°; C5-C6-C7-C8 171°; C2-C3-C14-C15 -32°,0.75
5,C1-C2-C3-S4 -123°; C2-C3-S4-C5 164°; C3-S4-C5-C6 -144°; C5-C6-C7-C8 14°; C2-C3-C14-C15 88°,0.80

### C=C[C@H](S/C=C/c1ccc(F)cc1)[C@@H]1CO1

conformer,shape,ΔE (kcal/mol)
1,C1-C2-C3-S4 -11°; C2-C3-S4-C5 -68°; C3-S4-C5-C6 -143°; C5-C6-C7-C8 -164°; C2-C3-C14-C15 30°,0.00
2,C1-C2-C3-S4 -118°; C2-C3-S4-C5 177°; C3-S4-C5-C6 -159°; C5-C6-C7-C8 -176°; C2-C3-C14-C15 -89°,0.03
3,C1-C2-C3-S4 122°; C2-C3-S4-C5 168°; C3-S4-C5-C6 177°; C5-C6-C7-C8 -168°; C2-C3-C14-C15 -88°,0.28
4,C1-C2-C3-S4 4°; C2-C3-S4-C5 74°; C3-S4-C5-C6 156°; C5-C6-C7-C8 -10°; C2-C3-C14-C15 37°,0.99
5,C1-C2-C3-S4 125°; C2-C3-S4-C5 -55°; C3-S4-C5-C6 172°; C5-C6-C7-C8 -15°; C2-C3-C14-C15 -86°,1.34

### C=C[C@H](S/C=C\c1ccc(F)cc1)c1ccco1

conformer,shape,ΔE (kcal/mol)
1,C1-C2-C3-S4 -114°; C2-C3-S4-C5 63°; C3-S4-C5-C6 161°; C5-C6-C7-C8 -158°; C2-C3-C14-C15 -128°,0.00
2,C1-C2-C3-S4 -115°; C2-C3-S4-C5 64°; C3-S4-C5-C6 -172°; C5-C6-C7-C8 -19°; C2-C3-C14-C15 -129°,0.25
3,C1-C2-C3-S4 127°; C2-C3-S4-C5 -58°; C3-S4-C5-C6 -166°; C5-C6-C7-C8 -21°; C2-C3-C14-C15 -118°,0.29
4,C1-C2-C3-S4 -107°; C2-C3-S4-C5 -167°; C3-S4-C5-C6 -48°; C5-C6-C7-C8 152°; C2-C3-C14-C15 -124°,1.28

### C=C[C@H](S/C=C/c1ccc(N)cc1)C(C)C

conformer,shape,ΔE (kcal/mol)
1,C1-C2-C3-S4 -115°; C2-C3-S4-C5 67°; C3-S4-C5-C6 148°; C5-C6-C7-C8 1°; C9-C10-N11-H25 158°,0.00
2,C1-C2-C3-S4 -114°; C2-C3-S4-C5 68°; C3-S4-C5-C6 -141°; C5-C6-C7-C8 -165°; C9-C10-N11-H25 -26°,0.77
3,C1-C2-C3-S4 -122°; C2-C3-S4-C5 171°; C3-S4-C5-C6 141°; C5-C6-C7-C8 -14°; C9-C10-N11-H25 -157°,0.82
4,C1-C2-C3-S4 9°; C2-C3-S4-C5 72°; C3-S4-C5-C6 148°; C5-C6-C7-C8 170°; C9-C10-N11-H25 26°,1.30
5,C1-C2-C3-S4 -114°; C2-C3-S4-C5 -69°; C3-S4-C5-C6 -179°; C5-C6-C7-C8 -10°; C9-C10-N11-H25 28°,2.27